# Computed geometry and vibrations (isolated molecules, Å, at the energy minimum)

## C=CCCC#N, C5H7N

Harmonic vibrations (cm^-1): 76, 106, 186, 315, 367, 417, 546, 673, 822, 840, 945, 951, 1017, 1032, 1046, 1147, 1221, 1269, 1325, 1357, 1366, 1464, 1481, 1493, 1697, 2298, 3046, 3067, 3100, 3118, 3144, 3157, 3240
Zero-point energy: 283 kJ/mol
Entropy at 298.15 K (vibrations below 60 cm^-1 counted as 60): 338.4 J/(mol K)
Rotational constants (GHz): 8.210, 1.981, 1.719

13
C=CCCC#N
C -0.122 -0.949 -1.965
C -0.514 -0.251 -0.901
C -0.141 -0.596 0.507
C 0.673 0.516 1.185
C -0.085 1.764 1.272
N -0.712 2.734 1.327
H 0.495 -1.832 -1.861
H -0.412 -0.660 -2.964
H -1.133 0.630 -1.035
H -1.041 -0.775 1.098
H 0.450 -1.511 0.519
H 1.586 0.710 0.623
H 0.956 0.220 2.194

## C=CCCC=C, C6H10

Harmonic vibrations (cm^-1): 73, 95, 110, 216, 351, 418, 436, 633, 659, 786, 935, 935, 942, 957, 964, 1019, 1022, 1053, 1092, 1187, 1250, 1274, 1313, 1322, 1331, 1371, 1458, 1460, 1487, 1501, 1694, 1696, 3021, 3026, 3069, 3088, 3137, 3137, 3145, 3146, 3235, 3235
Zero-point energy: 372 kJ/mol
Entropy at 298.15 K (vibrations below 60 cm^-1 counted as 60): 345.9 J/(mol K)
Rotational constants (GHz): 12.471, 1.422, 1.379

16
C=CCCC=C
C 1.342 0.734 2.455
C 1.414 0.737 1.125
C 0.228 0.773 0.214
C 0.155 -0.469 -0.682
C -1.000 -0.410 -1.630
C -2.017 -1.269 -1.632
H 2.231 0.693 3.068
H 0.388 0.776 2.963
H 2.388 0.691 0.649
H -0.688 0.852 0.801
H 0.280 1.661 -0.423
H 0.076 -1.361 -0.059
H 1.090 -0.550 -1.243
H -0.997 0.408 -2.344
H -2.053 -2.093 -0.931
H -2.836 -1.174 -2.331

## C=CCCCC, C6H12

Harmonic vibrations (cm^-1): 73, 92, 129, 174, 246, 355, 360, 456, 648, 739, 798, 911, 927, 932, 949, 1019, 1041, 1052, 1084, 1136, 1205, 1254, 1274, 1316, 1324, 1337, 1359, 1405, 1418, 1459, 1488, 1494, 1506, 1508, 1518, 1694, 3015, 3019, 3028, 3034, 3047, 3062, 3080, 3108, 3114, 3137, 3145, 3235
Zero-point energy: 435 kJ/mol
Entropy at 298.15 K (vibrations below 60 cm^-1 counted as 60): 360.8 J/(mol K)
Rotational constants (GHz): 13.360, 1.265, 1.243

18
C=CCCCC
C 2.086 -0.963 -2.307
C 1.878 -0.708 -1.016
C 0.583 -0.938 -0.303
C -0.023 0.355 0.239
C -1.324 0.123 0.993
C -1.926 1.413 1.528
H 1.302 -1.380 -2.926
H 3.038 -0.765 -2.777
H 2.686 -0.286 -0.426
H 0.743 -1.626 0.532
H -0.125 -1.419 -0.982
H -0.198 1.044 -0.591
H 0.697 0.845 0.900
H -2.039 -0.370 0.328
H -1.143 -0.570 1.818
H -1.239 1.907 2.214
H -2.858 1.230 2.062
H -2.138 2.109 0.715

## C=CCCCC#CC, C8H12

Harmonic vibrations (cm^-1): 6, 34, 78, 97, 149, 224, 249, 316, 375, 388, 428, 523, 645, 708, 809, 872, 920, 937, 964, 1020, 1044, 1057, 1060, 1076, 1126, 1171, 1208, 1243, 1302, 1322, 1349, 1381, 1384, 1420, 1458, 1483, 1489, 1494, 1494, 1495, 1694, 2316, 3033, 3036, 3046, 3047, 3080, 3086, 3093, 3120, 3121, 3132, 3144, 3234
Zero-point energy: 460 kJ/mol
Entropy at 298.15 K (vibrations below 60 cm^-1 counted as 60): 413.5 J/(mol K)
Rotational constants (GHz): 2.965, 1.071, 0.904

20
C=CCCCC#CC
C 1.528 0.997 -1.973
C 0.258 1.386 -1.867
C -0.857 0.519 -1.371
C -1.451 1.033 -0.059
C -0.454 0.990 1.103
C -0.011 -0.371 1.405
C 0.329 -1.508 1.625
C 0.742 -2.883 1.896
H 2.295 1.669 -2.329
H 1.827 -0.008 -1.706
H -0.006 2.405 -2.134
H -1.649 0.482 -2.122
H -0.494 -0.500 -1.228
H -1.788 2.064 -0.189
H -2.327 0.437 0.201
H 0.415 1.602 0.857
H -0.910 1.426 1.992
H 1.821 -2.990 1.800
H 0.459 -3.181 2.904
H 0.271 -3.570 1.196

## C=CCCCC(F)(F)F, C6H9F3

Harmonic vibrations (cm^-1): 34, 69, 89, 140, 165, 259, 356, 374, 393, 441, 544, 558, 642, 676, 780, 844, 890, 908, 940, 992, 1019, 1041, 1070, 1108, 1174, 1202, 1255, 1269, 1290, 1321, 1342, 1364, 1372, 1432, 1461, 1486, 1492, 1510, 1695, 3032, 3049, 3069, 3078, 3098, 3127, 3137, 3145, 3237
Zero-point energy: 377 kJ/mol
Entropy at 298.15 K (vibrations below 60 cm^-1 counted as 60): 405.8 J/(mol K)
Rotational constants (GHz): 3.170, 0.746, 0.699

18
C=CCCCC(F)(F)F
C 1.474 -2.257 -0.653
C 1.010 -1.626 0.424
C 1.274 -0.189 0.749
C -0.008 0.643 0.820
C -0.705 0.715 -0.531
C -1.945 1.560 -0.503
F -2.851 1.096 0.370
F -1.682 2.828 -0.154
F -2.539 1.600 -1.702
H 2.101 -1.747 -1.374
H 1.248 -3.297 -0.839
H 0.383 -2.170 1.124
H 1.782 -0.124 1.713
H 1.948 0.236 0.001
H -0.685 0.211 1.558
H 0.234 1.651 1.158
H -0.043 1.146 -1.284
H -0.996 -0.276 -0.876